Bond dissociation enthalpies, calculated (gas phase, 298.15 K, from a machine-learned potential, ±0.5 kcal/mol)

NCC1CCC(S)CC1

bond: radicals formed; bond dissociation enthalpy (kcal/mol)
C-N: [NH2] (amino radical) + [CH2]C1CCC(S)CC1; 85.8
C-C: [CH2]N + SC1CC[CH]CC1; 81.6
C-S: NCC1CC[CH]CC1 + [SH] (sulfanyl radical); 75.2
N-H: [NH]CC1CCC(S)CC1 + [H] (hydrogen atom); 99.2
C-H: N[CH]C1CCC(S)CC1 + [H] (hydrogen atom); 92.4
C-H: NC[C]1CCC(S)CC1 + [H] (hydrogen atom); 97.6
C-H: NCC1[CH]CC(S)CC1 + [H] (hydrogen atom); 99.0
C-H: NCC1C[CH]C(S)CC1 + [H] (hydrogen atom); 98.7
C-H: NCC1CC[C](S)CC1 + [H] (hydrogen atom); 93.4
S-H: NCC1CCC([S])CC1 + [H] (hydrogen atom); 87.7

NCC1CCCCC1 (aminomethylcyclohexane)

C-N: [NH2] (amino radical) + [CH2]C1CCCCC1; 85.4
C-C: [CH2]N + [CH]1CCCCC1; 81.5
N-H: [NH]CC1CCCCC1 + [H] (hydrogen atom); 99.1
C-H: N[CH]C1CCCCC1 + [H] (hydrogen atom); 92.2
C-H: NC[C]1CCCCC1 + [H] (hydrogen atom); 97.7
C-H: NCC1[CH]CCCC1 + [H] (hydrogen atom); 99.1
C-H: NCC1C[CH]CCC1 + [H] (hydrogen atom); 99.0
C-H: NCC1CC[CH]CC1 + [H] (hydrogen atom); 99.1

O=C(O)C1CCCCC1 (carboxycyclohexane)

C-O: O=[C]C1CCCCC1 + [OH] (hydroxyl radical); 109.1
C-C: O=[C]O + [CH]1CCCCC1; 92.0
O-H: [O]C(=O)C1CCCCC1 + [H] (hydrogen atom); 109.0
C-H: O=C(O)[C]1CCCCC1 + [H] (hydrogen atom); 90.7
C-H: O=C(O)C1[CH]CCCC1 + [H] (hydrogen atom); 99.8
C-H: O=C(O)C1C[CH]CCC1 + [H] (hydrogen atom); 99.1
C-H: O=C(O)C1CC[CH]CC1 + [H] (hydrogen atom); 99.2

O=CC1CCCCC1 (formylcyclohexane)

C-C: [CH]=O (formyl radical) + [CH]1CCCCC1; 82.9
C-H: O=[C]C1CCCCC1 + [H] (hydrogen atom); 89.2
C-H: O=C[C]1CCCCC1 + [H] (hydrogen atom); 86.6
C-H: O=CC1[CH]CCCC1 + [H] (hydrogen atom); 99.4
C-H: O=CC1C[CH]CCC1 + [H] (hydrogen atom); 99.0
C-H: O=CC1CC[CH]CC1 + [H] (hydrogen atom); 99.2

OC1CCCCC1 (cyclohexanol)

C-O: [OH] (hydroxyl radical) + [CH]1CCCCC1; 96.1
O-H: [O]C1CCCCC1 + [H] (hydrogen atom); 105.7
C-H: O[C]1CCCCC1 + [H] (hydrogen atom); 94.1
C-H: OC1[CH]CCCC1 + [H] (hydrogen atom); 99.7
C-H: OC1C[CH]CCC1 + [H] (hydrogen atom); 98.9
C-H: OC1CC[CH]CC1 + [H] (hydrogen atom); 99.2

OCC1CCC(S)CC1

C-O: [OH] (hydroxyl radical) + [CH2]C1CCC(S)CC1; 94.5
C-C: [CH2]O + SC1CC[CH]CC1; 86.0
C-S: OCC1CC[CH]CC1 + [SH] (sulfanyl radical); 75.2
O-H: [O]CC1CCC(S)CC1 + [H] (hydrogen atom); 104.6
C-H: O[CH]C1CCC(S)CC1 + [H] (hydrogen atom); 95.2
C-H: OC[C]1CCC(S)CC1 + [H] (hydrogen atom); 97.8
C-H: OCC1[CH]CC(S)CC1 + [H] (hydrogen atom); 99.4
C-H: OCC1C[CH]C(S)CC1 + [H] (hydrogen atom); 99.7
C-H: OCC1CC[C](S)CC1 + [H] (hydrogen atom); 93.3
S-H: OCC1CCC([S])CC1 + [H] (hydrogen atom); 87.7

BrC1CCCO1

C-Br: [Br] (bromine atom) + [CH]1CCCO1; 69.6
C-H: Br[C]1CCCO1 + [H] (hydrogen atom); 97.1
C-H: BrC1[CH]CCO1 + [H] (hydrogen atom); 95.6
C-H: BrC1C[CH]CO1 + [H] (hydrogen atom); 98.7
C-H: BrC1CC[CH]O1 + [H] (hydrogen atom); 95.8

C#CC1CCCO1

C-C: [C]#C + [CH]1CCCO1; 117.8
C-H: [C]#CC1CCCO1 + [H] (hydrogen atom); 132.6
C-H: C#C[C]1CCCO1 + [H] (hydrogen atom); 82.3
C-H: C#CC1[CH]CCO1 + [H] (hydrogen atom); 99.1
C-H: C#CC1C[CH]CO1 + [H] (hydrogen atom); 98.1
C-H: C#CC1CC[CH]O1 + [H] (hydrogen atom); 94.4